# Proton affinities of C=Cc1ccc(-c2ccc(N)cc2)cc1 (computed, isolated molecules, 298.15 K, from a machine-learned potential, ±0.03 eV)

ion formed                      atom  proton affinity (eV)
C=Cc1ccc(-c2ccc([NH3+])cc2)cc1  N     9.202